Computed conformers (gas phase, atoms numbered as in the SMILES, hydrogens last, ±0.4 kJ/mol)

**CNC1(S(C)(=O)=O)CCCC1**

conformer: shape | energy above the lowest (kJ/mol)
1: C1-N2-C3-S4 -178°; N2-C3-S4-C5 63° | 0.0
2: C1-N2-C3-S4 58°; N2-C3-S4-C5 -80° | 6.1
3: C1-N2-C3-S4 62°; N2-C3-S4-C5 -85° | 7.3
4: C1-N2-C3-S4 177°; N2-C3-S4-C5 -62° | 9.7
5: C1-N2-C3-S4 67°; N2-C3-S4-C5 -89° | 10.1

**CN[C@]1(S(C)(=O)=O)CCC[C@H]2CS[C@]23[C@@H](F)CN[C@@H]31**

1: C1-N2-C3-S4 65°; N2-C3-S4-C5 30° | 0.0
2: C1-N2-C3-S4 68°; N2-C3-S4-C5 -100° | 6.2
3: C1-N2-C3-S4 67°; N2-C3-S4-C5 152° | 15.6
4: C1-N2-C3-S4 -51°; N2-C3-S4-C5 72° | 21.7
5: C1-N2-C3-S4 71°; N2-C3-S4-C5 161° | 25.2

**CN[C@]1(S(C)(=O)=O)CCC[C@@H]2CS[C@]23[C@H](F)CN[C@H]31**

1: C1-N2-C3-S4 176°; N2-C3-S4-C5 -48° | 0.0
2: C1-N2-C3-S4 -180°; N2-C3-S4-C5 69° | 10.8
3: C1-N2-C3-S4 57°; N2-C3-S4-C5 -174°; hydrogen bond N18-H···O7 2.30 Å | 13.2
4: C1-N2-C3-S4 -76°; N2-C3-S4-C5 -35°; hydrogen bond N18-H···O6 2.28 Å | 14.4
5: C1-N2-C3-S4 -163°; N2-C3-S4-C5 -35°; hydrogen bond N18-H···O6 2.20 Å | 19.6